Geometry and vibrations, computed (isolated molecules, Å, at the energy minimum)

**C[Si](C)(C)[C@@H]1CCC[C@H]1O[C@@H]1CCCCc2cccc(C(F)F)c21, C20H30F2OSi**

Frequencies (harmonic, cm-1): 21, 34, 40, 56, 59, 69, 83, 104, 108, 121, 137, 154, 157, 169, 174, 177, 192, 203, 215, 216, 247, 274, 284, 287, 293, 313, 337, 366, 385, 427, 432, 456, 495, 517, 550, 563, 571, 586, 618, 644, 644, 658, 678, 698, 702, 750, 759, 764, 778, 784, 802, 811, 813, 837, 852, 860, 865, 876, 884, 902, 930, 931, 934, 938, 944, 968, 986, 996, 997, 1037, 1052, 1062, 1069, 1087, 1093, 1103, 1110, 1132, 1136, 1144, 1183, 1188, 1203, 1208, 1214, 1227, 1241, 1266, 1268, 1286, 1286, 1288, 1294, 1297, 1303, 1310, 1324, 1339, 1341, 1352, 1353, 1362, 1370, 1378, 1384, 1401, 1403, 1418, 1438, 1459, 1460, 1461, 1471, 1471, 1477, 1483, 1487, 1492, 1495, 1495, 1503, 1509, 1511, 1519, 1637, 1646, 3016, 3018, 3020, 3024, 3025, 3025, 3029, 3032, 3033, 3042, 3048, 3054, 3055, 3072, 3078, 3090, 3094, 3098, 3100, 3103, 3106, 3107, 3108, 3110, 3110, 3129, 3172, 3185, 3196, 3212
Zero-point energy: 290.9 kcal/mol
Entropy at 298.15 K (vibrations below 60 cm^-1 counted as 60): 705.0 J/(mol K)
Rotational constants (GHz): 0.289, 0.176, 0.152

54
C[Si](C)(C)[C@@H]1CCC[C@H]1O[C@@H]1CCCCc2cccc(C(F)F)c21 C20H30F2OSi
H -4.1623 -2.4155 -2.5176
C 1.2212 -3.4804 -1.0000
H -0.6038 4.2200 1.6153
H -0.4937 -2.2762 1.3629
H 0.5771 -0.9861 0.4113
C 0.4724 -3.8853 0.2694
H -2.3540 0.5924 2.9337
H 0.5426 3.4685 -0.8159
H 2.5898 -1.9444 -0.3108
C 2.5489 2.8235 -0.3564
C 0.7138 -0.9928 -0.6737
C -1.1728 -0.8082 -2.4490
H -0.9756 -0.4931 2.7991
H 0.5578 -3.6150 -1.8563
H -1.8041 0.0685 1.3436
H 2.9811 3.8075 -0.5318
H 0.9449 1.2955 4.3464
H -1.6906 3.1747 0.6998
H -2.8378 -0.7627 -3.7948
F -0.9049 1.4392 -3.1017
H 3.2530 2.0713 -0.7138
H 2.1521 -1.8227 -2.0072
C -1.4671 0.3666 2.3389
H 1.2519 2.5194 -2.1247
H 1.1572 -3.8745 1.1203
H -2.0607 3.5839 2.3724
O 1.2421 0.2592 -1.0561
C 1.7610 -2.0528 -1.0136
H 3.0678 2.2793 1.7105
H -0.4395 1.3005 -0.4926
C 2.2068 2.5762 1.1137
F -0.6886 -0.0968 -4.6327
C -1.2492 3.3429 1.6836
C -0.4349 0.1723 -3.3192
C 0.6468 1.3760 -0.3808
C 1.2022 2.6277 -1.0441
H -1.5251 -3.6484 1.0787
C -3.1793 -2.1242 -2.1761
H -3.1836 -3.4603 -0.4950
H 2.0540 -4.1695 -1.1473
H 0.1502 -4.9201 0.1452
C -0.7661 -3.0200 0.6136
C 0.3752 2.1550 3.9889
C 1.1049 1.4805 1.0964
C -2.4441 -1.1918 -2.8852
H 1.8242 3.5042 1.5492
C -2.6307 -2.7037 -1.0368
H 1.0393 3.0204 3.9968
C -1.3734 -2.3293 -0.5796
H 0.6375 0.1849 -3.1760
H -0.4264 2.3443 4.7047
H 1.5459 0.5214 1.3850
Si -0.3119 1.8374 2.2795
C -0.6414 -1.3395 -1.2699

**C[Si](C)(C)[C@@H]1CCC[C@@H]1SC[C@H]1COC[C@H](O)C[C@H]1F, C15H29FO2SSi**

Frequencies (harmonic, cm-1): 20, 24, 36, 49, 65, 69, 87, 104, 126, 134, 135, 146, 146, 161, 173, 176, 198, 206, 213, 217, 249, 266, 277, 288, 301, 331, 345, 350, 377, 402, 435, 470, 508, 520, 627, 632, 640, 676, 698, 700, 714, 723, 732, 762, 770, 780, 784, 820, 856, 863, 868, 880, 886, 905, 908, 920, 951, 958, 974, 976, 1015, 1035, 1052, 1059, 1079, 1097, 1103, 1105, 1133, 1139, 1164, 1178, 1195, 1221, 1225, 1235, 1239, 1264, 1269, 1274, 1281, 1285, 1291, 1293, 1294, 1308, 1316, 1329, 1335, 1340, 1349, 1351, 1366, 1382, 1384, 1417, 1421, 1440, 1457, 1457, 1460, 1463, 1465, 1468, 1473, 1480, 1482, 1485, 1496, 1507, 1511, 1516, 2972, 2987, 3012, 3023, 3023, 3028, 3031, 3033, 3033, 3041, 3046, 3054, 3059, 3061, 3068, 3074, 3090, 3091, 3096, 3099, 3102, 3103, 3103, 3105, 3107, 3111, 3118, 3128, 3843
Zero-point energy: 266.2 kcal/mol
Entropy at 298.15 K (vibrations below 60 cm^-1 counted as 60): 689.5 J/(mol K)
Rotational constants (GHz): 0.573, 0.132, 0.123

49
C[Si](C)(C)[C@@H]1CCC[C@@H]1SC[C@H]1COC[C@H](O)C[C@H]1F C15H29FO2SSi
F 0.4657 -3.4393 -2.3039
C -0.5966 -0.1494 2.9974
C -2.5485 -3.5930 -2.2928
H 0.2829 -2.8131 -0.4136
H -0.1871 -1.1493 3.1293
C 3.5636 2.0415 1.9169
O -3.7702 -4.0845 -1.7509
H 0.8571 0.4503 -1.9118
H -1.3832 -0.0215 3.7389
C -2.7873 -2.2804 -3.0266
H -1.3998 -4.4800 -0.7344
H 1.7354 4.1739 3.5814
H -2.0420 0.6544 1.5847
H -1.4162 -0.9251 1.1087
C 0.4423 1.7778 1.8741
H 2.0530 2.4425 -0.9584
H -3.6252 -2.4091 -3.7145
S 1.3091 -0.3340 0.2933
H -0.3924 2.4816 2.0047
C 0.8905 -0.5405 -1.4525
H 2.6106 5.0847 2.3542
H -1.0650 -0.0382 -3.3396
C -0.4055 -1.3002 -1.7424
H -2.1326 -2.9422 -0.3158
H 3.7312 1.1423 1.3262
C 1.9041 3.3211 -0.3291
C -0.7278 -1.0756 -3.2231
C -1.1495 0.0241 1.5702
H 1.7324 -1.0778 -1.8926
H -2.1360 -4.2960 -3.0214
H 3.6011 1.7682 2.9727
H 4.3865 2.7338 1.7284
C -0.0461 0.7760 0.8177
H 1.4910 0.4274 3.2149
H -1.2004 -0.8657 -1.1323
H 0.8548 4.9532 2.2673
H -3.0544 -1.4817 -2.3269
C -0.2904 -2.7634 -1.3417
C 1.7681 4.4103 2.5162
C 0.5176 0.9165 3.1493
H -0.4037 1.2727 -0.0860
H 0.9508 3.7789 -0.6003
Si 1.9413 2.8584 1.4830
C -1.6057 -3.4780 -1.1108
H 2.6928 4.0378 -0.5637
O -1.6610 -1.9552 -3.8099
H 0.4002 1.5169 4.0505
H 0.1824 -1.2006 -3.8088
H -4.3380 -4.3505 -2.4766

**C[Si](C)(C)[C@@H]1CCC[C@@H]2CNCCC[C@@H]2CN1, C14H30N2Si**

Frequencies (harmonic, cm-1): 32, 40, 79, 101, 120, 133, 140, 150, 160, 172, 184, 202, 209, 217, 239, 251, 258, 275, 289, 321, 333, 355, 368, 388, 434, 464, 525, 557, 610, 615, 656, 669, 677, 698, 701, 721, 740, 762, 776, 793, 796, 828, 850, 857, 860, 864, 882, 893, 914, 925, 948, 965, 1004, 1024, 1031, 1044, 1076, 1087, 1115, 1118, 1145, 1159, 1171, 1193, 1207, 1213, 1228, 1253, 1274, 1277, 1285, 1286, 1292, 1294, 1302, 1312, 1321, 1326, 1349, 1353, 1363, 1381, 1386, 1391, 1397, 1407, 1412, 1418, 1424, 1456, 1460, 1461, 1466, 1471, 1476, 1478, 1481, 1486, 1489, 1495, 1500, 1504, 1509, 1514, 1523, 2863, 2950, 2965, 2967, 2990, 3005, 3009, 3021, 3023, 3024, 3028, 3029, 3032, 3045, 3046, 3048, 3049, 3060, 3064, 3075, 3085, 3100, 3106, 3107, 3108, 3109, 3123, 3126, 3548, 3565
Zero-point energy: 269.3 kcal/mol
Entropy at 298.15 K (vibrations below 60 cm^-1 counted as 60): 589.5 J/(mol K)
Rotational constants (GHz): 0.827, 0.233, 0.221

47
C[Si](C)(C)[C@@H]1CCC[C@@H]2CNCCC[C@@H]2CN1 C14H30N2Si
H 2.5302 -0.6069 0.2593
H 2.8224 -1.6743 2.4675
H -2.3427 0.9614 -4.7766
H 1.9998 0.7516 -1.4683
H -0.8656 0.0586 -4.4463
C 0.1265 0.1026 2.6739
H 2.1223 0.6535 2.2079
H 1.7651 1.8812 0.1941
H 1.6435 -0.2918 4.1302
H 0.5288 -2.4852 -0.0903
H -3.6658 2.6846 -2.6247
H 1.2106 0.5608 -3.0009
H 1.7183 -1.5730 -1.9616
N -0.2857 1.4262 -0.0617
H -0.7138 -0.4241 2.2192
C 1.0558 0.4443 -1.9250
C 2.0594 -2.0256 1.7591
H 0.7148 2.4236 1.4823
C -1.3983 0.9860 -4.2305
C -0.0416 1.4294 -1.5135
H 0.0292 -0.3908 4.7770
C 0.5673 -1.3965 -0.1602
H -0.3370 -2.5611 4.0643
C 0.6351 -0.6480 3.9066
H 2.5307 -2.7942 1.1434
H 0.3262 2.4208 -1.8428
H 0.0014 -1.4095 -2.2302
H -0.4162 -1.0422 0.1364
H -2.2021 -1.2230 -1.9719
C 1.2285 0.3638 1.6378
H -2.1878 3.6295 -2.4432
C 1.6324 -0.8816 0.8280
C 0.6448 -2.1711 3.7894
H -0.2543 1.0736 3.0016
H -0.8062 1.8119 -4.6284
H 1.3650 -2.5650 4.5208
C 0.8931 1.5956 0.7905
N 0.9161 -2.6296 2.4344
H -3.6766 -0.2678 -2.1251
Si -1.7016 1.1871 -2.3961
C 0.8284 -1.0332 -1.6223
H -2.7279 -0.2032 -0.6357
H -2.9376 2.8700 -1.0372
C -2.6617 -0.2672 -1.7225
C -2.7119 2.7371 -2.0973
H 0.9985 -3.6344 2.4328
H -0.9595 2.1457 0.1554

**C[Si](C)(C)[C@@H]1CCC[C@H]2CNCCC[C@@H]2CN1, C14H30N2Si**

Frequencies (harmonic, cm-1): 32, 36, 80, 88, 120, 140, 147, 153, 173, 178, 190, 205, 208, 212, 241, 251, 264, 298, 303, 323, 338, 347, 391, 407, 435, 487, 497, 565, 574, 614, 666, 672, 677, 696, 703, 744, 758, 768, 770, 792, 796, 818, 848, 858, 862, 868, 881, 888, 934, 953, 981, 984, 1002, 1020, 1036, 1046, 1082, 1095, 1110, 1127, 1135, 1168, 1176, 1185, 1208, 1221, 1234, 1253, 1256, 1282, 1285, 1287, 1288, 1295, 1305, 1309, 1315, 1329, 1334, 1358, 1368, 1375, 1378, 1385, 1396, 1398, 1407, 1410, 1418, 1458, 1460, 1462, 1469, 1472, 1477, 1482, 1484, 1487, 1491, 1497, 1506, 1511, 1522, 1525, 1528, 2885, 2935, 2968, 3000, 3010, 3017, 3022, 3026, 3026, 3027, 3028, 3034, 3039, 3041, 3044, 3048, 3059, 3063, 3067, 3082, 3091, 3092, 3102, 3106, 3107, 3109, 3112, 3115, 3536, 3542
Zero-point energy: 269.7 kcal/mol
Entropy at 298.15 K (vibrations below 60 cm^-1 counted as 60): 586.9 J/(mol K)
Rotational constants (GHz): 0.932, 0.213, 0.198

47
C[Si](C)(C)[C@@H]1CCC[C@H]2CNCCC[C@@H]2CN1 C14H30N2Si
C 3.6579 -0.2610 1.6656
H 3.6196 2.6936 -1.0387
C -2.2164 -2.4881 -1.0625
H 4.0883 2.8532 2.5426
N 1.1075 0.3339 -0.8365
H -1.8938 -3.4963 -0.7963
H 1.9237 0.4976 -1.4083
C -1.3640 -0.0481 -1.1030
H -2.3575 1.0692 -2.6330
C 4.0323 1.8210 -0.5292
H -2.1550 -0.6154 -3.0131
C -3.8769 -0.1834 -1.7538
H 0.2852 -1.2998 2.6042
H -4.4245 -0.7094 -2.5374
H -5.0939 -0.9706 -0.1833
C 0.3187 0.5578 1.5257
H -1.8677 -1.1726 1.4095
H -2.2765 -2.4709 -2.1511
H 3.0890 -0.5784 2.5402
N -3.5653 -2.3195 -0.5263
H -0.9816 -2.6638 1.1844
H 4.6960 -0.1230 1.9741
H -0.2409 1.6254 -1.8480
H -3.6168 -2.7385 0.3918
H -0.6975 0.9531 1.4744
H 2.4817 2.4244 3.1192
H -1.6949 0.5718 -0.2665
C 0.2618 -0.9758 1.5612
H 0.7158 0.9256 2.4763
H 1.1507 -1.3863 1.0820
H 0.8343 2.1667 0.1897
C -0.0707 0.5535 -1.6611
H -0.2006 -1.8446 -1.0401
C -2.4229 0.0663 -2.2041
H 2.6664 3.6199 1.8369
C -1.1391 -1.4976 -0.5940
C 1.1859 1.1361 0.3836
H 5.0421 2.0763 -0.2026
H 0.1236 0.0817 -2.6293
H -3.5313 -0.3710 0.3454
C -4.0351 -0.9427 -0.4453
H -4.3735 0.7791 -1.6170
C 3.0575 2.6799 2.2290
C -0.9822 -1.5994 0.9269
H 4.1263 1.0160 -1.2603
Si 2.9849 1.3250 0.9427
H 3.6294 -1.0709 0.9358

**C[Si](C)(C)[C@@H]1CCC[C@H]2CNCCC[C@H]2CN1, C14H30N2Si**

Frequencies (harmonic, cm-1): 33, 43, 83, 108, 114, 125, 139, 160, 166, 176, 186, 194, 209, 213, 226, 249, 263, 274, 288, 316, 345, 355, 392, 398, 412, 448, 481, 514, 585, 619, 640, 677, 692, 696, 712, 715, 750, 762, 779, 795, 814, 834, 852, 860, 863, 872, 884, 898, 923, 945, 970, 981, 1004, 1015, 1035, 1048, 1085, 1094, 1115, 1137, 1142, 1145, 1167, 1193, 1212, 1226, 1237, 1241, 1264, 1271, 1283, 1285, 1291, 1292, 1298, 1304, 1334, 1341, 1355, 1357, 1374, 1380, 1381, 1388, 1395, 1403, 1410, 1425, 1427, 1458, 1462, 1463, 1470, 1473, 1479, 1480, 1482, 1484, 1489, 1490, 1492, 1499, 1507, 1510, 1520, 2874, 2941, 2965, 3001, 3007, 3010, 3014, 3017, 3023, 3027, 3027, 3028, 3032, 3038, 3048, 3051, 3052, 3068, 3070, 3071, 3076, 3083, 3103, 3108, 3108, 3109, 3111, 3116, 3532, 3556
Zero-point energy: 269.3 kcal/mol
Entropy at 298.15 K (vibrations below 60 cm^-1 counted as 60): 590.5 J/(mol K)
Rotational constants (GHz): 0.820, 0.221, 0.200

47
C[Si](C)(C)[C@@H]1CCC[C@H]2CNCCC[C@H]2CN1 C14H30N2Si
H 0.8252 2.6665 -2.4801
H -0.2671 -1.7881 1.2966
C 0.7092 0.6438 2.0336
H -2.6301 -1.5785 3.6931
C -0.9814 -1.0358 0.9100
C 2.0481 1.0985 -3.2807
H 3.8461 1.7033 0.2272
C -3.9641 -0.3019 0.9463
C -0.7527 0.2476 1.7228
H -0.2779 1.4849 -0.7183
H 2.0887 2.2788 1.8906
H -2.3444 -3.8715 0.0861
H -4.0648 -3.5172 0.2070
H 3.5264 2.3301 -2.2784
H 0.7001 -0.8829 -1.9504
C 1.2551 1.8775 1.3059
H -0.0726 1.2764 -3.0520
H -1.0463 -1.7170 -0.9938
H 4.1828 1.0183 -3.2459
C 0.5318 -0.4514 -0.9639
N -0.8128 -0.8472 -0.5348
H -2.1802 -3.1798 3.1084
N 3.4593 0.3852 -1.4051
H -4.9892 -0.6699 1.0149
H 1.2990 -0.8840 -0.3134
H -3.8417 0.4846 1.6921
H 4.3876 -0.0036 -1.3362
H 1.9233 2.7036 -0.5166
C 0.6798 1.0795 -1.0545
H -3.8271 0.1445 -0.0393
C 3.0990 0.9757 -0.1241
H -1.2731 1.0717 1.2289
C -3.0876 -3.0760 0.0038
C 3.3768 1.2780 -2.5586
H 0.4804 2.6496 1.3155
H -1.2558 0.1129 2.6844
H 3.0823 0.1659 0.6092
C 0.8246 1.5722 -2.5013
H 0.7730 0.8586 3.1018
C 1.7457 1.6928 -0.1348
H -3.0982 -2.7244 -1.0290
C -2.8635 -2.3437 2.9518
H 2.0784 1.6348 -4.2328
H 1.3623 -0.2168 1.8725
H 1.9562 0.0371 -3.5187
H -3.8750 -2.6992 3.1549
Si -2.7356 -1.6836 1.2055

**C[Si](C)(C)[C@@H]1CCCC[C@@](O)(C[N+](=O)[O-])N1, C10H22N2O3Si**

Frequencies (harmonic, cm-1): 18, 47, 61, 83, 106, 106, 132, 156, 159, 160, 169, 186, 200, 209, 219, 239, 272, 285, 305, 314, 342, 351, 433, 450, 459, 494, 509, 575, 626, 656, 681, 697, 700, 725, 731, 759, 772, 791, 825, 846, 862, 864, 871, 873, 928, 937, 944, 973, 978, 1004, 1037, 1093, 1111, 1114, 1159, 1174, 1193, 1217, 1236, 1279, 1289, 1293, 1293, 1301, 1319, 1344, 1353, 1376, 1380, 1393, 1397, 1403, 1421, 1458, 1460, 1462, 1467, 1468, 1472, 1477, 1480, 1482, 1494, 1498, 1536, 1616, 2922, 3011, 3024, 3026, 3027, 3028, 3029, 3038, 3063, 3074, 3083, 3093, 3093, 3102, 3106, 3111, 3112, 3116, 3124, 3175, 3508, 3812
Zero-point energy: 203.4 kcal/mol
Entropy at 298.15 K (vibrations below 60 cm^-1 counted as 60): 587.7 J/(mol K)
Rotational constants (GHz): 0.584, 0.382, 0.267

38
C[Si](C)(C)[C@@H]1CCCC[C@@](O)(C[N+](=O)[O-])N1 C10H22N2O3Si
Si 0.9921 1.1577 1.5162
C -0.5952 -1.6383 -0.9625
C -1.0361 -0.9253 -2.2402
H 3.1335 0.1183 0.8358
C 0.7184 -2.3707 -1.2943
O 1.1836 -3.0332 0.8846
H 0.4390 1.3249 3.9225
C 2.4797 0.0459 1.7075
H -0.4802 0.0271 3.1628
C -1.7663 1.4525 -1.6909
C -1.1405 1.5858 -0.3074
H 1.5516 -1.6708 -1.3001
N 1.0345 -3.4087 -0.2738
H -2.6243 2.1252 -1.7534
H -2.7528 0.0889 -3.0075
H -1.3076 -1.7235 -2.9309
H 0.7250 0.6492 -0.8483
H 3.0639 0.3446 2.5796
O 1.1273 -4.5623 -0.6473
H -1.0480 1.7980 -2.4415
C 1.5726 2.9161 1.2643
H 2.2382 3.2101 2.0777
H -2.9032 -0.3505 -1.3222
H -0.0265 -1.2488 0.9097
H -0.7867 2.6138 -0.1946
H 2.1287 3.0194 0.3309
C -0.1067 1.0423 3.0211
C -2.2051 0.0412 -2.0655
C 0.0062 0.6117 -0.0121
H -0.9689 1.7043 2.9310
N -0.5178 -0.7513 0.1763
H 2.2061 -1.0017 1.8321
H 0.6472 -2.9012 -2.2376
H -0.1883 -0.3951 -2.6838
H 0.7450 3.6252 1.2435
H -1.9049 1.4245 0.4569
H -2.1209 -2.2766 -0.0026
O -1.5125 -2.6687 -0.6360